Calculated geometry (gas phase, Å, at the energy minimum):

COCCO/C=C/O, C5H10O3:

Rotational constants (GHz): 8.674, 0.684, 0.671

18
COCCO/C=C/O
O 0.63 3.61 2.19
C -0.72 -0.94 -0.85
H -0.36 -2.77 -2.67
H 0.23 0.97 -0.82
O 0.14 0.15 1.07
H 1.01 3.30 3.01
C 0.46 1.26 1.78
O 0.50 -1.50 -1.28
H -1.39 -0.79 -1.70
C 0.31 -2.79 -1.81
H 1.29 -3.15 -2.13
H 0.91 1.01 2.74
H -1.38 0.94 -0.07
H -0.15 2.84 0.48
C 0.28 2.53 1.42
C -0.44 0.39 -0.19
H -0.10 -3.47 -1.06
H -1.21 -1.60 -0.13

COCCO/C=C/c1ccc([N+](=O)[O-])cc1, C11H13NO4:

Rotational constants (GHz): 2.512, 0.135, 0.129

29
COCCO/C=C/c1ccc([N+](=O)[O-])cc1
C -2.04 0.80 -1.76
C 0.10 -1.00 -0.67
C -3.15 1.56 -2.10
H 2.67 -3.30 1.12
H 1.41 -1.22 1.63
O 3.92 -1.84 1.89
H -1.48 2.02 1.35
O -5.20 4.11 -0.74
H 3.65 -2.42 -0.08
C 3.09 -2.32 0.86
H -3.45 3.40 0.73
O -5.31 3.10 -2.65
C -3.05 2.67 0.05
H 2.39 -0.33 0.45
C 4.99 -2.73 2.15
C -1.43 0.94 -0.51
O 1.15 -1.77 -0.35
H 5.60 -2.88 1.26
C 1.98 -1.31 0.70
H 0.29 0.54 0.75
H -1.64 0.11 -2.49
H 4.62 -3.70 2.49
C -0.26 0.16 -0.09
C -3.64 2.48 -1.19
H -0.46 -1.44 -1.49
N -4.80 3.29 -1.55
H 5.60 -2.28 2.93
C -1.94 1.89 0.38
H -3.62 1.46 -3.07

COCCO/C=C\c1ccc([N+](=O)[O-])cc1, C11H13NO4:

Rotational constants (GHz): 1.379, 0.181, 0.174

29
COCCO/C=C\c1ccc([N+](=O)[O-])cc1
C -1.11 -1.20 0.36
H -0.55 -0.30 -1.51
H 2.19 2.38 -0.69
C 1.36 -0.72 0.54
H 2.26 -0.77 1.14
N -5.02 -1.32 -1.30
C 0.20 -1.20 1.00
H -2.02 -2.12 2.08
C -3.67 -1.28 -0.73
C 3.03 1.73 -0.41
O 1.51 -0.15 -0.68
H 2.38 3.53 1.36
O -5.16 -0.89 -2.44
C -3.47 -1.78 0.55
H 0.25 -1.63 1.99
C 2.81 0.35 -0.97
H 3.57 -0.33 -0.59
H -4.30 -2.19 1.10
C 3.25 2.91 1.59
H 3.31 2.75 2.67
H 3.95 2.15 -0.84
O -5.92 -1.77 -0.61
C -1.36 -0.71 -0.93
H 4.15 3.42 1.25
H 2.88 0.38 -2.06
H -2.83 -0.38 -2.47
C -2.63 -0.75 -1.48
C -2.19 -1.74 1.08
O 3.13 1.64 0.99

COCCO/C=C/c1cccs1, C9H12O2S:

Rotational constants (GHz): 3.340, 0.242, 0.226

24
COCCO/C=C/c1cccs1
H 0.35 -0.19 5.43
C -0.07 1.16 -5.09
O 1.27 0.33 0.69
C 0.08 -1.14 4.96
C -0.30 0.52 -2.70
H -0.76 -1.58 5.49
H -0.96 -0.19 -0.78
C -0.12 0.26 -1.28
O -0.30 -0.96 3.62
H -0.67 0.39 1.43
H 0.94 -1.82 5.04
C 0.73 -0.39 2.86
C 0.22 -0.25 1.45
H -2.07 0.52 -5.55
H 1.87 0.99 -1.10
C -1.43 0.27 -3.44
H -2.32 -0.16 -3.01
H 0.31 1.52 -6.04
H 1.01 0.59 3.25
C -1.29 0.64 -4.81
H 1.62 -1.03 2.87
H -0.05 -1.23 1.04
C 1.01 0.54 -0.62
S 0.93 1.21 -3.70

COCO/C=C/CC#N, C6H9NO2:

Rotational constants (GHz): 3.875, 0.667, 0.650

18
COCO/C=C/CC#N
C -0.15 -1.08 0.31
C 0.55 -0.71 -0.76
H -1.70 -2.54 0.57
H -0.37 -3.08 -0.43
N 0.45 -3.67 2.55
H 1.70 2.26 -0.31
H -0.93 2.07 -1.63
H -0.11 3.52 -1.01
C -0.62 -2.50 0.45
C -0.02 -3.16 1.62
H -0.40 -0.39 1.10
C 1.05 1.46 0.03
H 0.77 -1.40 -1.57
O 1.08 0.51 -1.02
H 1.42 1.00 0.94
H -1.72 3.08 -0.40
C -0.77 2.69 -0.75
O -0.22 1.93 0.31

COCO/C=C/CC(=O)O, C6H10O4:

Rotational constants (GHz): 3.337, 0.507, 0.497

20
COCO/C=C/CC(=O)O
O -2.31 -0.88 -3.58
O 0.72 -0.38 2.22
C -1.40 0.16 -1.67
H 0.56 1.62 2.75
H -0.52 -0.79 0.12
C 0.60 0.91 -0.45
H 1.66 -1.15 0.64
H 0.00 0.42 3.93
O 1.61 0.90 0.47
H -2.30 -1.70 -4.09
H -1.20 1.03 -2.30
H -2.41 0.30 -1.28
O -0.82 -2.07 -2.41
C 1.72 -0.26 1.27
C -1.45 -1.05 -2.56
H 2.70 -0.17 1.74
C 0.77 0.65 3.19
C -0.40 0.03 -0.57
H 1.75 0.68 3.68
H 0.71 1.75 -1.12